A distorted molecule: calculated positions (Å), relaxed positions (Å), forces (kcal/mol/Å, ±0.2) and work on the way back, half of force times distance (kcal/mol); atoms in the order of the SMILES, hydrogens last

COC(=O)[C@@H]1N[C@@H]1C(C)C:

Positions:
C1 0.173 -1.856 -3.164
O2 0.501 -1.879 -1.772
C3 -0.380 -1.420 -0.824
O4 -1.312 -0.984 -1.000
C5 0.250 -1.400 0.614
N6 -0.813 -1.196 1.669
C7 0.169 -0.299 1.387
C8 -0.064 0.925 0.652
C9 -0.754 1.963 1.957
C10 1.106 1.804 0.145
H11 -0.084 -0.850 -3.395
H12 -0.670 -2.409 -3.272
H13 1.079 -2.366 -3.589
H14 0.927 -2.213 0.740
H15 -1.677 -1.055 1.234
H16 1.015 -0.173 2.086
H17 -1.002 0.903 0.112
H18 -1.495 1.391 2.470
H19 -1.134 3.036 1.578
H20 0.011 2.065 2.623
H21 1.453 1.097 -0.758
H22 1.829 1.869 0.801
H23 0.712 2.736 -0.283

Relaxed positions:
C1 0.167 -1.847 -3.080
O2 0.593 -1.884 -1.713
C3 -0.315 -1.434 -0.835
O4 -1.410 -1.034 -1.148
C5 0.211 -1.494 0.551
N6 -0.738 -1.283 1.650
C7 0.238 -0.239 1.359
C8 -0.173 1.103 0.814
C9 -0.680 1.982 1.953
C10 1.000 1.757 0.092
H11 -0.062 -0.827 -3.376
H12 -0.718 -2.463 -3.215
H13 0.998 -2.238 -3.653
H14 0.972 -2.241 0.716
H15 -1.625 -1.020 1.221
H16 1.034 -0.192 2.095
H17 -0.986 0.950 0.101
H18 -1.512 1.512 2.475
H19 -1.015 2.948 1.576
H20 0.115 2.162 2.679
H21 1.347 1.143 -0.739
H22 1.838 1.902 0.776
H23 0.717 2.734 -0.300

Forces:
C1 56.1 4.2 37.1
O2 22.4 -12.5 34.4
C3 454.8 -167.9 104.1
O4 -466.1 193.5 -108.2
C5 -24.3 -146.9 -93.3
N6 14.1 -66.8 31.9
C7 83.4 129.6 31.8
C8 -65.4 140.3 89.0
C9 -21.8 11.3 -93.8
C10 -100.5 -91.6 -140.3
H11 10.3 18.9 -21.9
H12 -55.8 -43.8 -18.4
H13 -26.8 25.0 -5.6
H14 9.8 -7.4 12.1
H15 -32.1 16.3 -21.6
H16 -15.9 -2.9 6.8
H17 14.7 -3.9 -23.3
H18 -21.8 -3.2 1.0
H19 18.1 -60.6 17.6
H20 52.4 16.0 41.0
H21 1.8 44.8 34.1
H22 83.1 15.3 76.7
H23 9.6 -7.6 9.0

Work:
C1 1.4
O2 2.1
C3 15.4
O4 26.0
C5 10.3
N6 3.1
C7 6.3
C8 23.3
C9 -0.5
C10 11.2
H11 0.1
H12 2.0
H13 2.9
H14 0.2
H15 -0.4
H16 -0.1
H17 0.2
H18 0.0
H19 3.7
H20 4.6
H21 1.3
H22 -0.3
H23 0.0

Sum of the work: 112.7 kcal/mol. Energy above the relaxed shape: 110.9 kcal/mol